Calculated bond lengths and angles (isolated molecules, atoms numbered as in the SMILES, hydrogens last)

CCO[C@@H]1C[C@@H]2CCNC[C@H]2N1

bond: length (Å)
- C1-C2: 1.509
- C2-O3: 1.418
- O3-C4: 1.406
- C4-C5: 1.546
- C5-C6: 1.523
- C6-C7: 1.515
- C7-C8: 1.535
- C8-N9: 1.463
- N9-C10: 1.463
- C10-C11: 1.514
- C11-N12: 1.462
- N12-C4: 1.470
- C11-C6: 1.523

angle: value (degrees)
- C1-C2-O3: 108.1
- C2-O3-C4: 112.8
- O3-C4-C5: 107.2
- O3-C4-N12: 111.4
- C5-C4-N12: 107.5
- C4-C5-C6: 103.6
- C5-C6-C7: 120.9
- C5-C6-C11: 101.0
- C7-C6-C11: 110.3
- C6-C7-C8: 107.6
- C7-C8-N9: 115.1
- C8-N9-C10: 113.6
- N9-C10-C11: 110.9
- C10-C11-N12: 117.5

CCO[C@@H]1C[C@H]2CCNC[C@@H]2N1

bond: length (Å)
- C1-C2: 1.508
- C2-O3: 1.421
- O3-C4: 1.405
- C4-C5: 1.543
- C5-C6: 1.520
- C6-C7: 1.516
- C7-C8: 1.527
- C8-N9: 1.462
- N9-C10: 1.462
- C10-C11: 1.510
- C11-N12: 1.464
- N12-C4: 1.486
- C11-C6: 1.522

angle: value (degrees)
- C1-C2-O3: 108.1
- C2-O3-C4: 112.8
- O3-C4-C5: 109.2
- O3-C4-N12: 111.0
- C5-C4-N12: 107.3
- C4-C5-C6: 103.1
- C5-C6-C7: 121.3
- C5-C6-C11: 100.5
- C7-C6-C11: 110.6
- C6-C7-C8: 107.6
- C7-C8-N9: 110.4
- C8-N9-C10: 113.4
- N9-C10-C11: 106.5
- C10-C11-N12: 116.8